Tautomeric equilibria (computed, gas phase, 298.15 K, from a machine-learned potential, ±2 kJ/mol):

tautomer A: tautomer B, ΔH (A to B) (kJ/mol), ΔG (A to B) (kJ/mol)
CC(=O)ON=CN(C)C: C=C(O)ON=CN(C)C, 95, 96
CC(=O)NCC(=O)OC(C)=O: CC(=O)NC=C(O)OC(C)=O, 58, 59
CC(=O)NCC(=O)OC(C)=O: C=C(O)NC=C(O)OC(=C)O, 277, 281
CC(=O)NCC(=O)OC(C)=O: C=C(O)OC(O)=CN=C(C)O, 212, 214
CC(=O)NCC(=O)OC(C)=O: CC(=O)OC(=O)CN=C(C)O, 57, 57
O=C(OCCl)C(O)F: OC(F)=C(O)OCCl, 126, 124
O=C(OCCl)C(O)F: O=C(F)C(O)OCCl, 16, 16
CC(=O)Nc1cccc(C(C)(C)C)c1: C=C(O)Nc1cccc(C(C)(C)C)c1, 101, 104
CC(=O)Nc1cccc(C(C)(C)C)c1: CC(O)=Nc1cccc(C(C)(C)C)c1, 43, 45
CC(=O)NCN=CCCl: CC(O)=NCN=CCCl, 47, 51
CC(=O)NCN=CCCl: C=C(O)NCN=CCCl, 99, 102